A relaxed molecule, calculated positions (Å). Atoms in the order of the SMILES, hydrogens last

**C=C[C@H](CCl)N/C=C/c1ccc(Cl)cc1**

Positions:
C1 -0.723 3.685 -0.305
C2 -0.981 2.778 -1.244
C3 0.082 1.990 -1.954
C4 0.066 2.389 -3.420
Cl5 1.319 1.514 -4.350
N6 -0.193 0.564 -1.850
C7 -0.151 -0.003 -0.583
C8 0.277 -1.246 -0.313
C9 0.232 -1.879 1.004
C10 -0.550 -1.392 2.060
C11 -0.537 -2.000 3.306
C12 0.252 -3.126 3.510
Cl13 0.267 -3.890 5.065
C14 1.022 -3.646 2.481
C15 1.004 -3.021 1.240
H16 -1.517 4.249 0.163
H17 0.290 3.885 0.019
H18 -2.000 2.572 -1.552
H19 1.061 2.251 -1.535
H20 -0.891 2.146 -3.872
H21 0.275 3.448 -3.526
H22 0.324 0.033 -2.537
H23 -0.541 0.636 0.199
H24 0.708 -1.837 -1.115
H25 -1.191 -0.535 1.907
H26 -1.142 -1.617 4.115
H27 1.626 -4.526 2.650
H28 1.610 -3.423 0.439

Double bonds: C1=C2, C7=C8
Aromatic bonds: C9:C10, C9:C15, C10:C11, C11:C12, C12:C14, C14:C15